**Isomers (calculated, gas phase, 298.15 K)**

C6H6N2O2S (±2 kJ/mol)

isomer	enthalpy above the lowest of these (kJ/mol)
C#Cc1nc(S(C)(=O)=O)c[nH]1	0
C#Cc1c[nH]c(S(C)(=O)=O)n1	10
CSc1cccc([N+](=O)[O-])n1	58
CSc1ccc([N+](=O)[O-])cn1	58
CSc1ccc([N+](=O)[O-])nc1	75
CSc1ccncc1[N+](=O)[O-]	99

C12H23N (±1 kJ/mol)

isomer	enthalpy above the lowest of these (kJ/mol)
C=C[C@@H](CN)C[C@@H](C=C)C(C)(C)C	0
C=C[C@@H](CN)C[C@H](C=C)C(C)(C)C	1

C3H4N2O4 (±1.7 kJ/mol)

isomer	enthalpy above the lowest of these (kJ/mol)
O=CNC(=O)NC(=O)O	0
N=C(C[N+](=O)[O-])C(=O)O	429
N#CC(O)(O)C[N+](=O)[O-]	476
NCC(=O)C(=O)[N+](=O)[O-]	516
C=CN(C(=O)O)[N+](=O)[O-]	520
C=NOC(=O)C[N+](=O)[O-]	610
CC(=O)O/N=C/[N+](=O)[O-]	613
O=C/C(C[N+](=O)[O-])=N/O	620
O=NO/C=C\C[N+](=O)[O-]	746
O=[N+]([O-])/C=C\C[N+](=O)[O-]	759

C14H26N2O (±1.1 kJ/mol)

isomer	enthalpy above the lowest of these (kJ/mol)
CCN(C)[C@@H]1CC[C@@]2(NC(C)=O)CCCC[C@@H]12	0
CCN(C)[C@@H]1CC[C@]2(NC(C)=O)CCCC[C@H]12	8
CCN(C)[C@@H]1CC[C@]2(NC(C)=O)CCCC[C@@H]12	12
CCN(C)[C@@H]1CC[C@@]2(NC(C)=O)CCCC[C@H]12	13

C13H18N2O2 (±1.1 kJ/mol)

isomer	enthalpy above the lowest of these (kJ/mol)
CC(=O)[C@@]1([C@H](C)Oc2ccccn2)CCNC1	0
CC(=O)[C@@]1([C@@H](C)Oc2ccccn2)CCNC1	1

C4H3F3N2O2 (±2 kJ/mol)

isomer	enthalpy above the lowest of these (kJ/mol)
O=C1NC(=O)[C@@H](C(F)(F)F)N1	0
Nc1cc(OC(F)(F)F)no1	258
Cc1onnc1OC(F)(F)F	299
N#CC[C@@H](N=O)OC(F)(F)F	377

C13H25N3O4S4 (±1.4 kJ/mol)

isomer	enthalpy above the lowest of these (kJ/mol)
CC(C)(C)O/N=C(/[C@@H]1C[C@@H](O)[C@@H]2SCS[C@@H](N)C[C@@H]2S1)S(N)(=O)=O	0
CC(C)(C)O/N=C(/[C@@H]1C[C@@H](O)[C@H]2SCS[C@@H](N)C[C@H]2S1)S(N)(=O)=O	5
CC(C)(C)O/N=C(/[C@@H]1C[C@@H](O)[C@@H]2SCS[C@H](N)C[C@@H]2S1)S(N)(=O)=O	5
CC(C)(C)O/N=C(/[C@@H]1C[C@H](O)[C@@H]2SCS[C@@H](N)C[C@@H]2S1)S(N)(=O)=O	11

C20H36N2O2 (±1.4 kJ/mol)

isomer	enthalpy above the lowest of these (kJ/mol)
NC[C@@H]1CCCC[C@H]2CCCC[C@@H]2[C@@H]1CC(=O)[C@@H]1CCCOCN1	0
NC[C@@H]1CCCC[C@@H]2CCCC[C@H]2[C@H]1CC(=O)[C@@H]1CCCOCN1	4
NC[C@@H]1CCCC[C@@H]2CCCC[C@@H]2[C@@H]1CC(=O)[C@@H]1CCCOCN1	14
NC[C@@H]1CCCC[C@@H]2CCCC[C@@H]2[C@H]1CC(=O)[C@H]1CCCOCN1	16